# Reaction enthalpies from bond strengths (calculated, isolated molecules, 298.15 K, bond dissociation enthalpies in kcal/mol, ±0.5 kcal/mol)

CSc1ccc(C(C)=O)nc1 + F (hydrogen fluoride) → CF (fluoromethane) + CSc1ccc(C=O)nc1
Broken: C-C in CSc1ccc(C(C)=O)nc1 88.4, F-H in F (hydrogen fluoride) 136.3
Formed: C-F in CF (fluoromethane) 110.3, C-H in CSc1ccc(C=O)nc1 93.3
ΔH = 224.7 - 203.6 = 21.1 kcal/mol

OC1CCO1 + CCl (chloromethane) → C (methane) + OC1CC(Cl)O1
Broken: H-C in OC1CCO1 96.7, C-Cl in CCl (chloromethane) 83.6
Formed: H-C in C (methane) 104.7, C-Cl in OC1CC(Cl)O1 84.9
ΔH = 180.3 - 189.6 = -9.3 kcal/mol

BrC=CCc1ccccc1 + S (hydrogen sulfide) → SCC=CBr + c1ccccc1 (benzene)
Broken: C-C in BrC=CCc1ccccc1 87.3, S-H in S (hydrogen sulfide) 90.9
Formed: C-S in SCC=CBr 59.2, C-H in c1ccccc1 (benzene) 112.6
ΔH = 178.2 - 171.8 = 6.4 kcal/mol